## Bond dissociation enthalpies (computed, gas phase, 298.15 K, ±2 kJ/mol)

### CCNC(=O)OCBr

bond	radicals formed	bond dissociation enthalpy (kJ/mol)
C-Br	[CH2]OC(=O)NCC + bromine atom, [Br]	280
C-C	methyl radical, [CH3] + [CH2]NC(=O)OCBr	347
C-O	CCNC([O])=O + [CH2]Br	359
C-H	C[CH]NC(=O)OCBr + hydrogen atom, [H]	391
C-O	CCN[C]=O + [O]CBr	397
C-N	ethyl radical, [CH2]C + [NH]C(=O)OCBr	403
C-H	CCNC(=O)O[CH]Br + hydrogen atom, [H]	409
C-N	CC[NH] + O=[C]OCBr	427
C-H	[CH2]CNC(=O)OCBr + hydrogen atom, [H]	431
N-H	CC[N]C(=O)OCBr + hydrogen atom, [H]	447

### O=CCC=CC(F)(F)F

bond	radicals formed	bond dissociation enthalpy (kJ/mol)
C-C	formyl radical, [CH]=O + [CH2]C=CC(F)(F)F	286
C-H	O=C[CH]C=CC(F)(F)F + hydrogen atom, [H]	339
C-H	O=[C]CC=CC(F)(F)F + hydrogen atom, [H]	375
C-C	[CH2]C=O + [CH]=CC(F)(F)F	398
C-C	[CH]=CCC=O + F[C](F)F	457
C-H	O=CC[C]=CC(F)(F)F + hydrogen atom, [H]	458
C-H	O=CCC=[C]C(F)(F)F + hydrogen atom, [H]	475
C-F	O=CCC=C[C](F)F + fluorine atom, [F]	486

### COC(C)=NCBr

bond	radicals formed	bond dissociation enthalpy (kJ/mol)
C-Br	[CH2]N=C(C)OC + bromine atom, [Br]	254
C-O	methyl radical, [CH3] + CC([O])=NCBr	307
C-N	COC(C)=[N] + [CH2]Br	338
C-H	COC(C)=N[CH]Br + hydrogen atom, [H]	374
C-H	[CH2]C(=NCBr)OC + hydrogen atom, [H]	402
C-C	CO[C]=NCBr + methyl radical, [CH3]	406
C-O	methoxy radical, C[O] + C[C]=NCBr	414
C-H	[CH2]OC(C)=NCBr + hydrogen atom, [H]	417

### CCNC(=O)NC

bond	radicals formed	bond dissociation enthalpy (kJ/mol)
C-C	methyl radical, [CH3] + [CH2]NC(=O)NC	350
C-N	CCNC([NH])=O + methyl radical, [CH3]	371
C-N	ethyl radical, [CH2]C + CNC([NH])=O	376
C-H	C[CH]NC(=O)NC + hydrogen atom, [H]	388
C-N	CCN[C]=O + C[NH]	391
C-H	[CH2]NC(=O)NCC + hydrogen atom, [H]	391
C-N	CC[NH] + CN[C]=O	391
N-H	CCNC(=O)[N]C + hydrogen atom, [H]	422
N-H	CC[N]C(=O)NC + hydrogen atom, [H]	423
C-H	[CH2]CNC(=O)NC + hydrogen atom, [H]	428

### COCC#CCC(=O)O

bond	radicals formed	bond dissociation enthalpy (kJ/mol)
C-O	methoxy radical, C[O] + [CH2]C#CCC(=O)O	305
C-C	[CH2]C#CCOC + O=[C]O	333
C-H	CO[CH]C#CCC(=O)O + hydrogen atom, [H]	351
C-H	COCC#C[CH]C(=O)O + hydrogen atom, [H]	355
C-O	methyl radical, [CH3] + [O]CC#CCC(=O)O	356
C-H	[CH2]OCC#CCC(=O)O + hydrogen atom, [H]	409
C-O	COCC#CC[C]=O + hydroxyl radical, [OH]	457
O-H	COCC#CCC([O])=O + hydrogen atom, [H]	459
C-C	[C]#CCOC + [CH2]C(=O)O	497
C-C	[CH2]OC + [C]#CCC(=O)O	504

### CSC1CCCC(N)O1

bond	radicals formed	bond dissociation enthalpy (kJ/mol)
C-S	C[S] + NC1CCC[CH]O1	296
C-S	methyl radical, [CH3] + NC1CCCC([S])O1	313
C-N	CSC1CCC[CH]O1 + amino radical, [NH2]	377
C-H	CS[C]1CCCC(N)O1 + hydrogen atom, [H]	382
C-H	CSC1CCC[C](N)O1 + hydrogen atom, [H]	395
C-H	[CH2]SC1CCCC(N)O1 + hydrogen atom, [H]	396
C-H	CSC1C[CH]CC(N)O1 + hydrogen atom, [H]	413
C-H	CSC1CC[CH]C(N)O1 + hydrogen atom, [H]	419
C-H	CSC1[CH]CCC(N)O1 + hydrogen atom, [H]	422
N-H	CSC1CCCC([NH])O1 + hydrogen atom, [H]	426